Reaction enthalpies from bond strengths (computed, isolated molecules, 298.15 K, bond dissociation enthalpies in kcal/mol, ±0.5 kcal/mol)

C=CCN=CCS(C)(=O)=O + water (O) -> CS(=O)(=O)O + C=CCN=CC
Broken: S-C in C=CCN=CCS(C)(=O)=O 61.4, O-H in water (O) 118.6
Formed: S-O in CS(=O)(=O)O 90.4, C-H in C=CCN=CC 91.1
ΔH = 180.0 - 181.5 = -1.5 kcal/mol

CC(=O)CC=NCO + hydrogen ([H][H]) -> methane (C) + O=CCC=NCO
Broken: C-C in CC(=O)CC=NCO 85.2, H-H in hydrogen ([H][H]) 104.1
Formed: C-H in methane (C) 104.7, C-H in O=CCC=NCO 89.5
ΔH = 189.3 - 194.2 = -4.9 kcal/mol

CC(=O)CC=NC[N+](=O)[O-] + hydrogen peroxide (OO) -> acetic acid (CC(=O)O) + O=[N+]([O-])CN=CCO
Broken: C-C in CC(=O)CC=NC[N+](=O)[O-] 72.7, O-O in hydrogen peroxide (OO) 50.1
Formed: C-O in acetic acid (CC(=O)O) 109.3, C-O in O=[N+]([O-])CN=CCO 85.4
ΔH = 122.8 - 194.7 = -71.9 kcal/mol